Computed bonds broken and formed (isolated molecules, 298.15 K, bond dissociation enthalpies in kJ/mol, ±2 kJ/mol)

C#CCC(=O)NCC(C)C + F → CC(C)F + C#CCC(=O)NC: ΔH 41 kJ/mol
  broken: C-C in C#CCC(=O)NCC(C)C 345, F-H in F 570
  formed: C-F in CC(C)F 482, C-H in C#CCC(=O)NC 392

C#CCC(=O)NCC=C + CCl → C=CCNC(=O)CC#CC + Cl: ΔH -50 kJ/mol
  broken: C-H in C#CCC(=O)NCC=C 559, C-Cl in CCl 350
  formed: C-C in C=CCNC(=O)CC#CC 528, H-Cl in Cl 431